Computed positions (Å), displacements from the relaxed shape (Å), forces (eV/Å, ±0.009) and work on the way back, half of force times distance (eV), distorted molecules. Atoms in the order of the SMILES, hydrogens last

**O=C(O)C[C@@H]1CC[C@H]([N+](=O)[O-])CC1**

Positions:
O1 -2.262 2.464 1.186
C2 -1.129 2.283 1.549
O3 -0.684 2.680 2.759
C4 -0.035 1.630 0.748
C5 -0.548 0.978 -0.531
C6 -1.383 -0.275 -0.251
C7 -0.416 -1.263 0.237
C8 0.584 -1.738 -0.717
N9 1.425 -2.858 -0.176
O10 2.020 -2.656 0.872
O11 1.461 -3.900 -0.812
C12 1.460 -0.520 -0.959
C13 0.601 0.629 -1.479
H14 -1.430 3.111 3.195
H15 0.487 0.932 1.403
H16 0.688 2.415 0.514
H17 -1.195 1.706 -1.023
H18 -1.876 -0.576 -1.179
H19 -2.175 -0.046 0.462
H20 -1.162 -2.326 0.396
H21 -0.097 -1.206 1.233
H22 0.190 -2.127 -1.654
H23 1.948 -0.251 -0.022
H24 2.244 -0.764 -1.677
H25 1.229 1.506 -1.650
H26 0.181 0.350 -2.449

Displacements:
O1 0.000 0.000 0.000
C2 0.000 0.000 0.000
O3 0.000 0.000 0.000
C4 0.000 0.000 0.000
C5 0.000 0.000 0.000
C6 0.000 0.000 0.000
C7 0.124 0.177 -0.027
C8 0.000 0.000 0.000
N9 0.000 0.000 0.000
O10 0.000 0.000 0.000
O11 0.000 0.000 0.000
C12 0.000 0.000 0.000
C13 0.000 0.000 0.000
H14 0.000 0.000 0.000
H15 0.000 0.000 0.000
H16 0.000 0.000 0.000
H17 0.000 0.000 0.000
H18 0.000 0.000 0.000
H19 0.000 0.000 0.000
H20 0.000 0.000 0.000
H21 0.000 0.000 0.000
H22 0.000 0.000 0.000
H23 0.000 0.000 0.000
H24 0.000 0.000 0.000
H25 0.000 0.000 0.000
H26 0.000 0.000 0.000

Forces:
O1 -0.014 -0.008 0.000
C2 0.017 0.010 0.019
O3 -0.010 -0.002 -0.021
C4 -0.044 0.003 -0.022
C5 -0.416 0.724 -0.316
C6 0.266 1.861 -0.483
C7 -4.808 -6.779 0.902
C8 1.528 0.902 -0.852
N9 -0.203 0.009 0.246
O10 -0.008 0.021 -0.002
O11 -0.017 0.121 -0.053
C12 0.752 -0.103 -0.627
C13 -0.041 0.012 0.010
H14 0.007 -0.006 0.002
H15 0.008 0.019 0.003
H16 0.007 0.007 -0.001
H17 0.085 0.126 -0.038
H18 0.158 -0.190 0.066
H19 0.145 -0.154 0.092
H20 1.790 2.502 -0.228
H21 0.947 0.809 1.168
H22 -0.206 0.058 0.157
H23 -0.011 -0.034 0.015
H24 0.080 0.125 -0.035
H25 -0.012 -0.026 0.013
H26 -0.001 -0.006 -0.017

Work:
O1 0.000
C2 0.000
O3 0.000
C4 0.000
C5 0.000
C6 0.000
C7 0.910
C8 0.000
N9 0.000
O10 0.000
O11 0.000
C12 0.000
C13 0.000
H14 0.000
H15 0.000
H16 0.000
H17 0.000
H18 0.000
H19 0.000
H20 0.000
H21 0.000
H22 0.000
H23 0.000
H24 0.000
H25 0.000
H26 0.000

Sum of the work: 0.910 eV. Energy above the relaxed shape: 1.046 eV

**CC#C[C@H]1C(=O)N[C@@H]1[Si](C)(C)C**

Positions:
C1 4.309 0.475 -2.068
C2 3.120 0.382 -1.053
C3 2.311 0.437 -0.334
C4 1.139 0.501 0.565
C5 0.618 2.013 1.150
O6 1.426 2.776 1.936
N7 -0.377 2.073 0.622
C8 -0.200 0.669 -0.014
Si9 -1.575 -0.642 0.338
C10 -1.023 -2.140 -0.551
C11 -3.217 0.056 -0.303
C12 -1.616 -0.940 2.213
H13 4.984 -0.459 -1.851
H14 3.964 0.510 -3.004
H15 4.854 1.361 -1.876
H16 1.231 -0.153 1.095
H17 -1.105 2.695 0.716
H18 -0.176 0.972 -1.186
H19 -1.755 -3.143 -0.376
H20 0.065 -2.635 -0.322
H21 -0.992 -2.080 -1.773
H22 -3.603 0.944 0.188
H23 -3.211 -0.047 -1.299
H24 -4.082 -0.959 0.025
H25 -0.662 -1.207 2.610
H26 -2.365 -1.717 2.335
H27 -1.712 0.097 2.655

Displacements:
C1 0.005 0.041 -0.008
C2 -0.049 -0.098 0.091
C3 0.072 -0.087 0.043
C4 0.030 -0.089 0.038
C5 -0.184 0.039 -0.016
O6 0.030 0.042 0.057
N7 0.069 0.091 0.002
C8 0.114 -0.040 0.105
Si9 -0.006 -0.004 0.037
C10 0.020 0.052 0.036
C11 0.033 0.131 -0.020
C12 -0.030 -0.047 0.064
H13 0.071 -0.010 0.024
H14 -0.001 0.105 0.090
H15 -0.078 0.047 0.057
H16 0.056 0.026 -0.204
H17 0.061 0.010 0.074
H18 0.048 0.101 0.010
H19 -0.032 -0.127 -0.006
H20 0.105 -0.138 -0.038
H21 0.040 -0.036 -0.106
H22 -0.059 0.085 -0.011
H23 0.050 -0.133 0.063
H24 -0.067 -0.141 0.075
H25 -0.033 0.054 0.089
H26 -0.018 -0.092 -0.088
H27 0.101 0.061 -0.017

Forces:
C1 -0.008 -2.853 5.659
C2 15.248 -0.299 -13.402
C3 -14.321 1.483 11.801
C4 -0.377 14.149 -10.107
C5 23.306 1.419 12.641
O6 -4.712 -2.974 -3.537
N7 -13.652 -2.437 -8.148
C8 -3.481 0.798 -4.885
Si9 0.461 1.204 0.819
C10 0.813 -4.861 -2.809
C11 -1.661 -4.161 4.922
C12 0.252 1.820 -1.267
H13 -1.174 1.859 -0.767
H14 -1.266 -0.249 -3.552
H15 0.612 0.782 0.375
H16 1.234 -12.568 11.495
H17 -1.801 1.646 0.044
H18 0.002 -1.239 2.404
H19 1.676 2.782 -0.304
H20 -2.488 1.618 -0.174
H21 -0.214 0.172 2.923
H22 0.002 0.044 -0.432
H23 -0.287 0.496 -3.740
H24 2.407 3.051 -0.770
H25 0.663 -0.807 0.034
H26 -0.240 0.408 0.859
H27 -0.993 -1.286 -0.084

Work:
C1 0.081
C2 0.969
C3 0.326
C4 0.827
C5 2.218
O6 0.234
N7 0.590
C8 0.471
Si9 -0.011
C10 0.169
C11 0.349
C12 0.087
H13 0.060
H14 0.172
H15 -0.005
H16 1.301
H17 0.045
H18 0.051
H19 0.203
H20 0.239
H21 0.162
H22 -0.004
H23 0.158
H24 0.325
H25 0.031
H26 0.054
H27 0.089

Sum of the work: 9.190 eV. Energy above the relaxed shape: 8.655 eV

**NC(=O)Cc1ccco1**

Positions:
N1 0.412 -0.881 -2.015
C2 -0.912 -1.108 -1.640
O3 -1.668 -2.050 -2.098
C4 -1.369 -0.126 -0.554
C5 -0.477 0.159 0.497
C6 -0.147 -0.047 1.802
C7 0.946 0.704 2.189
C8 1.472 1.322 1.091
O9 0.586 1.137 0.073
H10 1.067 -0.169 -1.687
H11 0.796 -1.528 -2.770
H12 -1.686 0.667 -1.076
H13 -2.101 -0.628 -0.111
H14 -0.781 -0.750 2.303
H15 1.534 0.677 3.175
H16 2.362 2.130 1.024

Displacements:
N1 0.015 -0.036 0.079
C2 -0.052 -0.035 0.005
O3 -0.090 -0.110 0.001
C4 -0.019 0.010 -0.009
C5 -0.138 -0.117 0.039
C6 -0.011 0.005 0.044
C7 -0.080 0.033 0.003
C8 0.029 -0.059 -0.023
O9 -0.037 -0.020 0.028
H10 0.095 -0.049 0.020
H11 0.051 -0.106 0.067
H12 0.080 -0.079 -0.038
H13 0.066 0.021 -0.065
H14 -0.038 -0.028 -0.036
H15 0.054 0.014 0.015
H16 0.108 0.066 0.076

Forces:
N1 -0.272 -2.275 -2.111
C2 0.082 -2.467 -1.071
O3 3.081 3.779 1.559
C4 2.012 -2.876 -1.262
C5 5.605 3.954 1.152
C6 -2.859 -1.579 -1.212
C7 3.702 0.296 2.372
C8 -0.107 1.772 0.271
O9 -0.360 -0.792 -0.794
H10 -1.062 -0.256 0.244
H11 -0.914 1.323 1.581
H12 -1.377 3.284 -1.442
H13 -3.841 -1.787 1.537
H14 0.186 -0.076 0.968
H15 -1.409 -0.043 -1.581
H16 -2.470 -2.256 -0.211

Work:
N1 0.044
C2 -0.038
O3 0.346
C4 0.028
C5 0.596
C6 0.015
C7 0.140
C8 0.057
O9 -0.003
H10 0.042
H11 0.040
H12 0.157
H13 0.195
H14 0.020
H15 0.050
H16 0.216

Sum of the work: 1.904 eV. Energy above the relaxed shape: 1.963 eV